## Vibrations of CCO[C@H](Cc1ccnnc1)c1nccnc1C(F)F, C13H14F2N4O (computed, gas phase, harmonic)

Frequencies (harmonic, cm-1): 19, 36, 48, 52, 64, 73, 84, 104, 124, 150, 183, 206, 237, 258, 269, 301, 345, 359, 378, 380, 424, 484, 521, 576, 579, 592, 618, 645, 680, 682, 768, 775, 825, 841, 847, 867, 884, 906, 921, 954, 974, 995, 998, 1012, 1062, 1066, 1075, 1083, 1090, 1114, 1132, 1142, 1154, 1161, 1180, 1188, 1202, 1218, 1250, 1267, 1291, 1311, 1314, 1325, 1368, 1385, 1390, 1403, 1406, 1409, 1443, 1456, 1484, 1492, 1493, 1498, 1508, 1530, 1593, 1598, 1615, 1637, 3000, 3041, 3051, 3055, 3067, 3125, 3132, 3135, 3137, 3170, 3180, 3182, 3197, 3199
Zero-point energy: 694.1 kJ/mol
Entropy at 298.15 K (vibrations below 60 cm^-1 counted as 60): 582.3 J/(mol K)
Rotational constants (GHz): 0.460, 0.274, 0.253